**Conformers, computed (isolated molecules, atoms numbered as in the SMILES, hydrogens last, ±0.004 eV)**

C[C@@H](CCCc1ccccc1)OS(C)(=O)=O:

| conformer | shape | relative energy (eV) |
| --- | --- | --- |
| 1 | C1-C2-C3-C4 -179°; C2-C3-C4-C5 68°; C3-C4-C5-C6 -179°; C4-C5-C6-C7 -92°; C1-C2-O12-S13 104° | 0.000 |
| 2 | C1-C2-C3-C4 -68°; C2-C3-C4-C5 -76°; C3-C4-C5-C6 68°; C4-C5-C6-C7 -114°; C1-C2-O12-S13 143° | 0.030 |
| 3 | C1-C2-C3-C4 -172°; C2-C3-C4-C5 90°; C3-C4-C5-C6 -57°; C4-C5-C6-C7 103°; C1-C2-O12-S13 104° | 0.030 |
| 4 | C1-C2-C3-C4 -173°; C2-C3-C4-C5 -79°; C3-C4-C5-C6 -59°; C4-C5-C6-C7 100°; C1-C2-O12-S13 100° | 0.073 |
| 5 | C1-C2-C3-C4 -65°; C2-C3-C4-C5 -175°; C3-C4-C5-C6 -63°; C4-C5-C6-C7 105°; C1-C2-O12-S13 118° | 0.077 |

O=C[C@@H]1CCC[C@@H](Cl)C1:

| conformer | shape | relative energy (eV) |
| --- | --- | --- |
| 1 | O1-C2-C3-C4 121°; C2 on C3 equatorial; Cl8 on C7 axial | 0.000 |
| 2 | O1-C2-C3-C4 127°; C2 on C3 axial; Cl8 on C7 equatorial | 0.020 |
| 3 | O1-C2-C3-C4 -123°; C2 on C3 equatorial; Cl8 on C7 axial | 0.057 |
| 4 | O1-C2-C3-C4 -130°; C2 on C3 axial; Cl8 on C7 equatorial | 0.149 |
| 5 | O1-C2-C3-C4 2° | 0.263 |

O=C[C@@H]1CCC[C@H](Cl)C1:

| conformer | shape | relative energy (eV) |
| --- | --- | --- |
| 1 | O1-C2-C3-C4 -1°; C2 on C3 equatorial; Cl8 on C7 equatorial | 0.000 |
| 2 | O1-C2-C3-C4 -15°; C2 on C3 axial; Cl8 on C7 axial | 0.029 |
| 3 | O1-C2-C3-C4 -167°; C2 on C3 axial; Cl8 on C7 axial | 0.111 |
| 4 | O1-C2-C3-C4 -119° | 0.277 |
| 5 | O1-C2-C3-C4 169° | 0.290 |

N#CCCC(=O)NCc1ccc(N)cc1:

| conformer | shape | relative energy (eV) |
| --- | --- | --- |
| 1 | C2-C3-C4-C5 -65°; C3-C4-C5-O6 -44°; C4-C5-N7-C8 -172°; C5-N7-C8-C9 105°; N7-C8-C9-C10 123° | 0.000 |
| 2 | C2-C3-C4-C5 -179°; C3-C4-C5-O6 8°; C4-C5-N7-C8 -172°; C5-N7-C8-C9 88°; N7-C8-C9-C10 -78° | 0.015 |
| 3 | C2-C3-C4-C5 -179°; C3-C4-C5-O6 2°; C4-C5-N7-C8 -172°; C5-N7-C8-C9 86°; N7-C8-C9-C10 96° | 0.020 |
| 4 | C2-C3-C4-C5 179°; C3-C4-C5-O6 0°; C4-C5-N7-C8 180°; C5-N7-C8-C9 174°; N7-C8-C9-C10 93° | 0.034 |
| 5 | C2-C3-C4-C5 70°; C3-C4-C5-O6 91°; C4-C5-N7-C8 167°; C5-N7-C8-C9 -78°; N7-C8-C9-C10 94° | 0.036 |

C=CC[C@@H](C(=O)NCC1CC1)[N+](=O)[O-]:

| conformer | shape | relative energy (eV) |
| --- | --- | --- |
| 1 | C1-C2-C3-C4 111°; C2-C3-C4-C5 174°; C3-C4-C5-O6 -84°; C4-C5-N7-C8 -176°; C5-N7-C8-C9 135°; hydrogen bond N7-H···O14 2.05 Å | 0.000 |
| 2 | C1-C2-C3-C4 113°; C2-C3-C4-C5 173°; C3-C4-C5-O6 -10°; C4-C5-N7-C8 -174°; C5-N7-C8-C9 98°; hydrogen bond N7-H···O13 2.20 Å | 0.030 |
| 3 | C1-C2-C3-C4 113°; C2-C3-C4-C5 172°; C3-C4-C5-O6 -16°; C4-C5-N7-C8 179°; C5-N7-C8-C9 -133°; hydrogen bond N7-H···O13 2.20 Å | 0.032 |
| 4 | C1-C2-C3-C4 115°; C2-C3-C4-C5 73°; C3-C4-C5-O6 -3°; C4-C5-N7-C8 -178°; C5-N7-C8-C9 161°; hydrogen bond N7-H···O13 2.22 Å | 0.046 |
| 5 | C1-C2-C3-C4 113°; C2-C3-C4-C5 71°; C3-C4-C5-O6 3°; C4-C5-N7-C8 -175°; C5-N7-C8-C9 96°; hydrogen bond N7-H···O14 2.23 Å | 0.054 |

Cc1c[nH]c(NC(=O)c2nc(C)no2)n1:

| conformer | shape | relative energy (eV) |
| --- | --- | --- |
| 1 | N4-C5-N6-C7 0°; C5-N6-C7-O8 0°; N6-C7-C9-N10 -1°; hydrogen bond N4-H···O8 2.10 Å | 0.000 |
| 2 | N4-C5-N6-C7 0°; C5-N6-C7-O8 1°; N6-C7-C9-N10 -177°; hydrogen bond N4-H···O8 2.08 Å | 0.103 |
| 3 | N4-C5-N6-C7 0°; C5-N6-C7-O8 0°; N6-C7-C9-N10 -180°; hydrogen bond N4-H···O8 2.08 Å | 0.150 |